# Bond dissociation enthalpies of N#CCOc1cccc(CN)c1 (calculated, isolated molecules, 298.15 K, from a machine-learned potential, ±0.5 kcal/mol)

{"bond": "C-O", "radicals_formed": "[CH2]C#N + NCc1cccc([O])c1", "bond_dissociation_enthalpy_kcal_per_mol": 54.8}
{"bond": "C-N", "radicals_formed": "[CH2]c1cccc(OCC#N)c1 + [NH2] (amino radical)", "bond_dissociation_enthalpy_kcal_per_mol": 74.3}
{"bond": "C-H", "radicals_formed": "N#CCOc1cccc([CH]N)c1 + [H] (hydrogen atom)", "bond_dissociation_enthalpy_kcal_per_mol": 80.0}
{"bond": "C-H", "radicals_formed": "N#C[CH]Oc1cccc(CN)c1 + [H] (hydrogen atom)", "bond_dissociation_enthalpy_kcal_per_mol": 88.6}
{"bond": "C-C", "radicals_formed": "N#CCOc1c[c]ccc1 + [CH2]N", "bond_dissociation_enthalpy_kcal_per_mol": 96.2}
{"bond": "N-H", "radicals_formed": "N#CCOc1cccc(C[NH])c1 + [H] (hydrogen atom)", "bond_dissociation_enthalpy_kcal_per_mol": 100.1}
{"bond": "C-O", "radicals_formed": "N#CC[O] + NCc1c[c]ccc1", "bond_dissociation_enthalpy_kcal_per_mol": 103.3}
{"bond": "C-H", "radicals_formed": "N#CCOc1[c]c(CN)ccc1 + [H] (hydrogen atom)", "bond_dissociation_enthalpy_kcal_per_mol": 112.6}
{"bond": "C-H", "radicals_formed": "N#CCOc1c[c]cc(CN)c1 + [H] (hydrogen atom)", "bond_dissociation_enthalpy_kcal_per_mol": 112.8}
{"bond": "C-H", "radicals_formed": "N#CCOc1cc[c]c(CN)c1 + [H] (hydrogen atom)", "bond_dissociation_enthalpy_kcal_per_mol": 113.6}
{"bond": "C-H", "radicals_formed": "N#CCOc1[c]ccc(CN)c1 + [H] (hydrogen atom)", "bond_dissociation_enthalpy_kcal_per_mol": 113.7}
{"bond": "C-C", "radicals_formed": "[C]#N + [CH2]Oc1cccc(CN)c1", "bond_dissociation_enthalpy_kcal_per_mol": 113.7}